Bond strengths (calculated, isolated molecules, 298.15 K, from a machine-learned potential, ±2 kJ/mol):

**C=CC=C(CO)C(=O)C=O**

| bond | radicals formed | bond dissociation enthalpy (kJ/mol) |
| --- | --- | --- |
| C-C | [CH]=C (vinyl radical) + [CH]=C(CO)C(=O)C=O | 484 |
| C-H | [CH]=CC=C(CO)C(=O)C=O + [H] (hydrogen atom) | 470 |
| O-H | C=CC=C(C[O])C(=O)C=O + [H] (hydrogen atom) | 447 |
| C-H | C=C[C]=C(CO)C(=O)C=O + [H] (hydrogen atom) | 423 |
| C-C | C=CC=[C]C(=O)C=O + [CH2]O | 411 |
| C-H | C=[C]C=C(CO)C(=O)C=O + [H] (hydrogen atom) | 398 |
| C-C | C=CC=[C]CO + O=[C]C=O | 398 |
| C-H | C=CC=C(CO)C(=O)[C]=O + [H] (hydrogen atom) | 361 |
| C-O | [CH2]C(=CC=C)C(=O)C=O + [OH] (hydroxyl radical) | 329 |
| C-H | C=CC=C([CH]O)C(=O)C=O + [H] (hydrogen atom) | 311 |
| C-C | C=CC=C([C]=O)CO + [CH]=O (formyl radical) | 299 |

**C=CC=C(COC)C(=O)OC(F)(F)F**

| bond | radicals formed | bond dissociation enthalpy (kJ/mol) |
| --- | --- | --- |
| C-F | C=CC=C(COC)C(=O)O[C](F)F + [F] (fluorine atom) | 533 |
| C-C | [CH]=C (vinyl radical) + [CH]=C(COC)C(=O)OC(F)(F)F | 491 |
| C-H | [CH]=CC=C(COC)C(=O)OC(F)(F)F + [H] (hydrogen atom) | 471 |
| C-C | C=CC=[C]COC + O=[C]OC(F)(F)F | 439 |
| C-H | C=C[C]=C(COC)C(=O)OC(F)(F)F + [H] (hydrogen atom) | 430 |
| C-O | C=CC=C([C]=O)COC + [O]C(F)(F)F | 425 |
| C-C | C=CC=[C]C(=O)OC(F)(F)F + [CH2]OC | 415 |
| C-O | C=CC=C(COC)C([O])=O + F[C](F)F | 412 |
| C-H | C=[C]C=C(COC)C(=O)OC(F)(F)F + [H] (hydrogen atom) | 408 |
| C-H | [CH2]OCC(=CC=C)C(=O)OC(F)(F)F + [H] (hydrogen atom) | 404 |
| C-O | C=CC=C(C[O])C(=O)OC(F)(F)F + [CH3] (methyl radical) | 354 |
| C-H | C=CC=C([CH]OC)C(=O)OC(F)(F)F + [H] (hydrogen atom) | 327 |
| C-O | [CH2]C(=CC=C)C(=O)OC(F)(F)F + C[O] (methoxy radical) | 283 |

**C=CC=C(Cc1ccccc1)C(=O)C#N**

| bond | radicals formed | bond dissociation enthalpy (kJ/mol) |
| --- | --- | --- |
| C-C | [CH]=C (vinyl radical) + [CH]=C(Cc1ccccc1)C(=O)C#N | 495 |
| C-H | C=CC=C(Cc1cc[c]cc1)C(=O)C#N + [H] (hydrogen atom) | 473 |
| C-H | C=CC=C(Cc1c[c]ccc1)C(=O)C#N + [H] (hydrogen atom) | 471 |
| C-H | [CH]=CC=C(Cc1ccccc1)C(=O)C#N + [H] (hydrogen atom) | 470 |
| C-H | C=CC=C(Cc1[c]cccc1)C(=O)C#N + [H] (hydrogen atom) | 469 |
| C-C | C=CC=C([C]=O)Cc1ccccc1 + [C]#N | 448 |
| C-H | C=C[C]=C(Cc1ccccc1)C(=O)C#N + [H] (hydrogen atom) | 429 |
| C-C | C=CC=[C]Cc1ccccc1 + N#C[C]=O | 422 |
| C-H | C=[C]C=C(Cc1ccccc1)C(=O)C#N + [H] (hydrogen atom) | 399 |
| C-C | C=CC=[C]C(=O)C#N + [CH2]c1ccccc1 (benzyl radical) | 390 |
| C-C | [CH2]C(=CC=C)C(=O)C#N + [c]1ccccc1 (phenyl radical) | 370 |
| C-H | C=CC=C([CH]c1ccccc1)C(=O)C#N + [H] (hydrogen atom) | 345 |

**C=CC=C(Cc1ccccc1)C(=O)[SiH3]**

| bond | radicals formed | bond dissociation enthalpy (kJ/mol) |
| --- | --- | --- |
| C-C | [CH]=C (vinyl radical) + [CH]=C(Cc1ccccc1)C(=O)[SiH3] | 488 |
| C-H | C=CC=C(Cc1cc[c]cc1)C(=O)[SiH3] + [H] (hydrogen atom) | 472 |
| C-H | C=CC=C(Cc1c[c]ccc1)C(=O)[SiH3] + [H] (hydrogen atom) | 471 |
| C-H | [CH]=CC=C(Cc1ccccc1)C(=O)[SiH3] + [H] (hydrogen atom) | 469 |
| C-H | C=CC=C(Cc1[c]cccc1)C(=O)[SiH3] + [H] (hydrogen atom) | 468 |
| C-H | C=C[C]=C(Cc1ccccc1)C(=O)[SiH3] + [H] (hydrogen atom) | 420 |
| C-H | C=[C]C=C(Cc1ccccc1)C(=O)[SiH3] + [H] (hydrogen atom) | 401 |
| Si-H | C=CC=C(Cc1ccccc1)C(=O)[SiH2] + [H] (hydrogen atom) | 373 |
| C-C | C=CC=[C]C(=O)[SiH3] + [CH2]c1ccccc1 (benzyl radical) | 370 |
| C-C | C=CC=[C]Cc1ccccc1 + O=[C][SiH3] | 366 |
| C-C | [CH2]C(=CC=C)C(=O)[SiH3] + [c]1ccccc1 (phenyl radical) | 363 |
| C-H | C=CC=C([CH]c1ccccc1)C(=O)[SiH3] + [H] (hydrogen atom) | 339 |
| C-Si | C=CC=C([C]=O)Cc1ccccc1 + [SiH3] | 298 |

**C=CC=C(Cl)C(=O)C#N**

| bond | radicals formed | bond dissociation enthalpy (kJ/mol) |
| --- | --- | --- |
| C-C | [CH]=C (vinyl radical) + [CH]=C(Cl)C(=O)C#N | 504 |
| C-H | [CH]=CC=C(Cl)C(=O)C#N + [H] (hydrogen atom) | 470 |
| C-C | C=CC=C(Cl)[C]=O + [C]#N | 439 |
| C-H | C=C[C]=C(Cl)C(=O)C#N + [H] (hydrogen atom) | 439 |
| C-C | C=CC=[C]Cl + N#C[C]=O | 410 |
| C-H | C=[C]C=C(Cl)C(=O)C#N + [H] (hydrogen atom) | 404 |
| C-Cl | C=CC=[C]C(=O)C#N + [Cl] (chlorine atom) | 400 |

**C=CC=C(Cl)C(=O)CCl**

| bond | radicals formed | bond dissociation enthalpy (kJ/mol) |
| --- | --- | --- |
| C-C | [CH]=C (vinyl radical) + [CH]=C(Cl)C(=O)CCl | 497 |
| C-H | [CH]=CC=C(Cl)C(=O)CCl + [H] (hydrogen atom) | 470 |
| C-H | C=C[C]=C(Cl)C(=O)CCl + [H] (hydrogen atom) | 434 |
| C-H | C=[C]C=C(Cl)C(=O)CCl + [H] (hydrogen atom) | 402 |
| C-C | C=CC=[C]Cl + O=[C]CCl | 392 |
| C-Cl | C=CC=[C]C(=O)CCl + [Cl] (chlorine atom) | 389 |
| C-H | C=CC=C(Cl)C(=O)[CH]Cl + [H] (hydrogen atom) | 373 |
| C-C | C=CC=C(Cl)[C]=O + [CH2]Cl | 328 |
| C-Cl | [CH2]C(=O)C(Cl)=CC=C + [Cl] (chlorine atom) | 311 |

**C=CC=C(Cl)C=O**

| bond | radicals formed | bond dissociation enthalpy (kJ/mol) |
| --- | --- | --- |
| C-C | [CH]=C (vinyl radical) + [CH]=C(Cl)C=O | 499 |
| C-H | [CH]=CC=C(Cl)C=O + [H] (hydrogen atom) | 468 |
| C-H | C=C[C]=C(Cl)C=O + [H] (hydrogen atom) | 439 |
| C-Cl | C=CC=[C]C=O + [Cl] (chlorine atom) | 404 |
| C-H | C=[C]C=C(Cl)C=O + [H] (hydrogen atom) | 402 |
| C-C | C=CC=[C]Cl + [CH]=O (formyl radical) | 400 |
| C-H | C=CC=C(Cl)[C]=O + [H] (hydrogen atom) | 378 |

**C=CC=C(F)C(=O)c1ccc(Cl)cc1**

| bond | radicals formed | bond dissociation enthalpy (kJ/mol) |
| --- | --- | --- |
| C-F | C=CC=[C]C(=O)c1ccc(Cl)cc1 + [F] (fluorine atom) | 505 |
| C-C | [CH]=C (vinyl radical) + [CH]=C(F)C(=O)c1ccc(Cl)cc1 | 504 |
| C-H | C=CC=C(F)C(=O)c1c[c]c(Cl)cc1 + [H] (hydrogen atom) | 480 |
| C-H | C=CC=C(F)C(=O)c1[c]cc(Cl)cc1 + [H] (hydrogen atom) | 469 |
| C-H | [CH]=CC=C(F)C(=O)c1ccc(Cl)cc1 + [H] (hydrogen atom) | 469 |
| C-H | C=C[C]=C(F)C(=O)c1ccc(Cl)cc1 + [H] (hydrogen atom) | 448 |
| C-H | C=[C]C=C(F)C(=O)c1ccc(Cl)cc1 + [H] (hydrogen atom) | 414 |
| C-C | C=CC=C(F)[C]=O + Clc1cc[c]cc1 | 410 |
| C-C | C=CC=[C]F + O=[C]c1ccc(Cl)cc1 | 409 |
| C-Cl | C=CC=C(F)C(=O)c1cc[c]cc1 + [Cl] (chlorine atom) | 405 |